Enthalpies of homolysis of C=C(C)C(C)(O)O (calculated, gas phase, 298.15 K, machine-learned potential, ±1.8 kJ/mol)

{"bond": "C-C", "radicals_formed": "C=[C]C(C)(O)O + methyl radical ([CH3])", "enthalpy_of_homolysis_kj_per_mol": 426}
{"bond": "C-C", "radicals_formed": "C=[C]C + C[C](O)O", "enthalpy_of_homolysis_kj_per_mol": 400}
{"bond": "C-C", "radicals_formed": "C=C(C)[C](O)O + methyl radical ([CH3])", "enthalpy_of_homolysis_kj_per_mol": 319}
{"bond": "C-O", "radicals_formed": "C=C(C)[C](C)O + hydroxyl radical ([OH])", "enthalpy_of_homolysis_kj_per_mol": 361}
{"bond": "C-H", "radicals_formed": "[CH]=C(C)C(C)(O)O + hydrogen atom ([H])", "enthalpy_of_homolysis_kj_per_mol": 469}
{"bond": "C-H", "radicals_formed": "[CH2]C(=C)C(C)(O)O + hydrogen atom ([H])", "enthalpy_of_homolysis_kj_per_mol": 371}
{"bond": "C-H", "radicals_formed": "[CH2]C(O)(O)C(=C)C + hydrogen atom ([H])", "enthalpy_of_homolysis_kj_per_mol": 431}
{"bond": "O-H", "radicals_formed": "C=C(C)C(C)([O])O + hydrogen atom ([H])", "enthalpy_of_homolysis_kj_per_mol": 448}